# Proton affinities, computed (gas phase, 298.15 K, from a machine-learned potential, ±2 kJ/mol)

## CS(=O)(=O)c1cc(C#N)n[nH]1

ion formed	atom	proton affinity (kJ/mol)
CS(=O)(=O)c1cc(C#N)[nH+][nH]1	N	803.5
CS(=O)(=O)c1cc(C#[NH+])n[nH]1	N	783.8
CS(=O)(=[OH+])c1cc(C#N)n[nH]1	O	751.1

## CC(=CO)C1CC1

ion formed	atom	proton affinity (kJ/mol)
CC(=C[OH2+])C1CC1	O	780.0